Computed effects of one substituent (isolated molecules, 298.15 K, machine-learned potential, ±3 kJ/mol)

Bond dissociation enthalpy

substituent     molecule                    product                             bond dissociation enthalpy (kJ/mol)
2-oxopropyl     CC(=O)CC(c1ccccc1)c1ccncc1  CC(=O)CC(c1cc[c]cc1)c1ccncc1 + [H]  472.3
aminomethyl     NCC(c1ccccc1)c1ccncc1       NCC(c1cc[c]cc1)c1ccncc1 + [H]       472.6
dihydroxyboryl  OB(O)C(c1ccccc1)c1ccncc1    OB(O)C(c1cc[c]cc1)c1ccncc1 + [H]    472.6
H               c1ccc(Cc2ccncc2)cc1         [c]1ccc(Cc2ccncc2)cc1 + [H]         472.6
propargyl       C#CCC(c1ccccc1)c1ccncc1     C#CCC(c1cc[c]cc1)c1ccncc1 + [H]     472.9
fluoromethyl    FCC(c1ccccc1)c1ccncc1       FCC(c1cc[c]cc1)c1ccncc1 + [H]       473.0

Loss of carbon dioxide

substituent    molecule                        product                         reaction enthalpy (kJ/mol)
cyanomethyl    N#CCNC(C(=O)O)c1ccc(C#N)cc1     N#CCNCc1ccc(C#N)cc1 + O=C=O     -35.0
bromo          N#Cc1ccc(C(NBr)C(=O)O)cc1       N#Cc1ccc(CNBr)cc1 + O=C=O       -32.7
cyano          N#CNC(C(=O)O)c1ccc(C#N)cc1      N#CNCc1ccc(C#N)cc1 + O=C=O      -31.5
ethyl          CCNC(C(=O)O)c1ccc(C#N)cc1       CCNCc1ccc(C#N)cc1 + O=C=O       -30.2
acetamido      CC(=O)NNC(C(=O)O)c1ccc(C#N)cc1  CC(=O)NNCc1ccc(C#N)cc1 + O=C=O  -29.6
H              N#Cc1ccc(C(N)C(=O)O)cc1         N#Cc1ccc(CN)cc1 + O=C=O         -28.1
propargyl      C#CCNC(C(=O)O)c1ccc(C#N)cc1     C#CCNCc1ccc(C#N)cc1 + O=C=O     -27.3
methoxymethyl  COCNC(C(=O)O)c1ccc(C#N)cc1      COCNCc1ccc(C#N)cc1 + O=C=O      -25.9

Proton affinity

substituent      molecule                 product                      proton affinity (kJ/mol)
cyano            N#Cc1ccc(S)cn1           N#Cc1ccc(S)c[nH+]1           869.9
nitro            O=[N+]([O-])c1ccc(S)cn1  O=[N+]([O-])c1ccc(S)c[nH+]1  871.3
trifluoromethyl  FC(F)(F)c1ccc(S)cn1      FC(F)(F)c1ccc(S)c[nH+]1      883.8
chloro           Sc1ccc(Cl)nc1            Sc1ccc(Cl)[nH+]c1            898.1
formyl           O=Cc1ccc(S)cn1           O=Cc1ccc(S)c[nH+]1           907.7
mercapto         Sc1ccc(S)nc1             Sc1ccc(S)[nH+]c1             914.2
vinyl            C=Cc1ccc(S)cn1           C=Cc1ccc(S)c[nH+]1           936.0
amino            Nc1ccc(S)cn1             Nc1ccc(S)c[nH+]1             937.0
methoxycarbonyl  COC(=O)c1ccc(S)cn1       COC(=O)c1ccc(S)c[nH+]1       938.5
cyclopropyl      Sc1ccc(C2CC2)nc1         Sc1ccc(C2CC2)[nH+]c1         945.6
phenyl           Sc1ccc(-c2ccccc2)nc1     Sc1ccc(-c2ccccc2)[nH+]c1     949.4
benzyl           Sc1ccc(Cc2ccccc2)nc1     Sc1ccc(Cc2ccccc2)[nH+]c1     963.6